Tautomers, computed (gas phase, 298.15 K, ±0.4 kcal/mol):

| tautomer A | tautomer B | ΔH (A to B) (kcal/mol) | ΔG (A to B) (kcal/mol) |
| --- | --- | --- | --- |
| O=C(C=CO)CCCO | OC=CC(O)=CCCO | 16.7 | 15.8 |
| O=C(C=CO)CCCO | O=CCC(O)=CCCO | 11.6 | 10.1 |
| O=C(C=CO)CCCO | O=CCC(=O)CCCO | 3.5 | 2.5 |
| O=C(C=CO)CCCO | O=CC=C(O)CCCO | 1.4 | 0.8 |